**Electron affinities of radicals (calculated, gas phase, 298.15 K, ±0.5 kcal/mol)**

radical,anion,electron affinity (kcal/mol)
COC(=O)[C](O)CC=O,COC(=O)[C-](O)CC=O,35.1
[NH]C(CCc1ccccc1)C(F)(F)F,[NH-]C(CCc1ccccc1)C(F)(F)F,39.3
[CH2]C(=O)Nc1ccccc1C(C)C,[CH2-]C(=O)Nc1ccccc1C(C)C,44.5
COc1cc2cccc([O])c2[nH]1,COc1cc2cccc([O-])c2[nH]1,47.1
[CH2]C(=O)c1cccc(CCCC)c1,[CH2-]C(=O)c1cccc(CCCC)c1,47.8
[O]N=CC1(Cl)CO1,[O-]N=CC1(Cl)CO1,49.8
CS(=O)[C](Cl)CC[N+](=O)[O-],CS(=O)[C-](Cl)CC[N+](=O)[O-],53.8
COC1=Cc2cccc(O)c2[N]1,COc1cc2cccc(O)c2[n-]1,55.1
[CH2]S(=O)C(Cl)CC[N+](=O)[O-],[CH2-]S(=O)C(Cl)CC[N+](=O)[O-],55.8
CN([CH]S(C)(=O)=O)C(=O)CS(C)(=O)=O,CN([CH-]S(C)(=O)=O)C(=O)CS(C)(=O)=O,56.5
COC(=O)C(O)[CH]C=O,COC(=O)C(O)[CH-]C=O,57.4
CC(=O)[N]c1ccccc1C(C)C,CC(=O)[N-]c1ccccc1C(C)C,61.1
COC(=O)C([O])CC=O,COC(=O)C([O-])CC=O,64.3
[CH2]S(=O)(=O)CC(=O)N(C)CS(C)(=O)=O,[CH2-]S(=O)(=O)CC(=O)N(C)CS(C)(=O)=O,66.2
[CH2]S(=O)(=O)CN(C)C(=O)CS(C)(=O)=O,[CH2-]S(=O)(=O)CN(C)C(=O)CS(C)(=O)=O,66.2
[C]#CC1CCCC(C(F)(F)F)O1,[C-]#CC1CCCC(C(F)(F)F)O1,80.2
CN(CS(C)(=O)=O)C(=O)[CH]S(C)(=O)=O,CN(CS(C)(=O)=O)C(=O)[CH-]S(C)(=O)=O,81.3